# Electron affinities of radicals (computed, isolated molecules, 298.15 K, machine-learned potential, ±0.5 kcal/mol)

| radical | anion | electron affinity (kcal/mol) |
| --- | --- | --- |
| CC1=Cc2cccc(Cc3ccccc3)c2[N]1 | Cc1cc2cccc(Cc3ccccc3)c2[n-]1 | 58.0 |
| CC(O[N+](=O)[O-])C([O])=O | CC(O[N+](=O)[O-])C(=O)[O-] | 95.0 |
| CN(C)c1cccc(OCC[O])c1 | CN(C)c1cccc(OCC[O-])c1 | 55.6 |
| [C]#CCSCC#C | [C-]#CCSCC#C | 76.5 |
| COC(=O)C(C)(C)[CH]C(=O)O | COC(=O)C(C)(C)[CH-]C(=O)O | 45.9 |
| COC(=O)C(C)(C)CC([O])=O | COC(=O)C(C)(C)CC(=O)[O-] | 84.4 |
| CC(=N[O])[N+](=O)[O-] | CC(=N[O-])[N+](=O)[O-] | 63.2 |